**Computed electron affinities of radicals (gas phase, 298.15 K, ±2 kJ/mol)**

| radical | anion | electron affinity (kJ/mol) |
| --- | --- | --- |
| CC(C)(C)[C]1CC(C2CC2)OC1=O | CC(C)(C)[C-]1CC(C2CC2)OC1=O | 166 |
| CC(C)(C)[C]1CC(C=O)OC1=O | CC(C)(C)[C-]1CC(C=O)OC1=O | 202 |
| CC(C)(C)C1C[C](C=O)OC1=O | CC(C)(C)C1C[C-](C=O)OC1=O | 182 |
| CC(C)(C)C1C[C](CN)C(=O)O1 | CC(C)(C)C1C[C-](CN)C(=O)O1 | 175 |
| CC(C)(C)C1CC(C[NH])C(=O)O1 | CC(C)(C)C1CC(C[NH-])C(=O)O1 | 125 |
| CC(C)(C)C1C[C](CO)C(=O)O1 | CC(C)(C)C1C[C-](CO)C(=O)O1 | 192 |
| CC(C)(C)C1CC(C[O])C(=O)O1 | CC(C)(C)C1CC(C[O-])C(=O)O1 | 238 |
| CC(C)(C)[C]1CC(Cc2ccccc2)OC1=O | CC(C)(C)[C-]1CC(Cc2ccccc2)OC1=O | 163 |
| CC(C)(C)[C]1CC(Cl)OC1=O | CC(C)(C)[C-]1CC(Cl)OC1=O | 204 |
| CC(C)(C)[C]1CC(F)OC1=O | CC(C)(C)[C-]1CC(F)OC1=O | 192 |
| CC(C)(C)[C]1CC(N)OC1=O | CC(C)(C)[C-]1CC(N)OC1=O | 169 |